Proton affinities (computed, gas phase, 298.15 K, ±3 kJ/mol)

**N#CC(CCl)c1ccncc1**

| ion formed | atom | proton affinity (kJ/mol) |
| --- | --- | --- |
| N#CC(CCl)c1cc[nH+]cc1 | N | 915.4 |
| [NH+]#CC(CCl)c1ccncc1 | N | 781.8 |

**c1cc(-c2ccncc2)cc(-c2ccco2)c1**

| ion formed | atom | proton affinity (kJ/mol) |
| --- | --- | --- |
| c1cc(-c2cc[nH+]cc2)cc(-c2ccco2)c1 | N | 962.1 |

**O=C(CC1CC1)c1cccc(Br)c1**

| ion formed | atom | proton affinity (kJ/mol) |
| --- | --- | --- |
| [OH+]=C(CC1CC1)c1cccc(Br)c1 | O | 874.9 |

**CSCC=Cc1cccc(S(C)(=O)=O)c1**

| ion formed | atom | proton affinity (kJ/mol) |
| --- | --- | --- |
| C[SH+]CC=Cc1cccc(S(C)(=O)=O)c1 | S | 876.8 |
| CSCC=Cc1cccc(S(C)(=O)=[OH+])c1 | O | 861.4 |

**SC1=CCC1**

| ion formed | atom | proton affinity (kJ/mol) |
| --- | --- | --- |
| [SH2+]C1=CCC1 | S | 775.5 |

**O=S(=O)(c1cnc(NO)nc1O)c1ccnc2ccccc12**

| ion formed | atom | proton affinity (kJ/mol) |
| --- | --- | --- |
| O=S(=O)(c1cnc(NO)nc1O)c1cc[nH+]c2ccccc12 | N | 925.0 |
| O=S(=O)(c1c[nH+]c(NO)nc1O)c1ccnc2ccccc12 | N | 911.8 |
| O=S(=O)(c1cnc(NO)[nH+]c1O)c1ccnc2ccccc12 | N | 906.3 |
| O=S(=O)(c1cnc([NH2+]O)nc1O)c1ccnc2ccccc12 | N | 837.2 |
| O=S(=[OH+])(c1cnc(NO)nc1O)c1ccnc2ccccc12 | O | 825.0 |

**CC(=O)Nc1nc(N=Nc2ccnc(C(=O)OC(N)=O)n2)co1**

| ion formed | atom | proton affinity (kJ/mol) |
| --- | --- | --- |
| CC(=O)Nc1nc(N=Nc2ccnc(C(=O)OC(N)=O)[nH+]2)co1 | N | 939.7 |
| CC(=O)Nc1[nH+]c(N=Nc2ccnc(C(=O)OC(N)=O)n2)co1 | N | 935.1 |
| CC(=O)Nc1nc(N=Nc2cc[nH+]c(C(=O)OC(N)=O)n2)co1 | N | 935.0 |
| CC(=[OH+])Nc1nc(N=Nc2ccnc(C(=O)OC(N)=O)n2)co1 | O | 900.5 |
| CC(=O)Nc1nc(N=Nc2ccnc(C(=O)OC(N)=[OH+])n2)co1 | O | 885.7 |
| CC(=O)Nc1nc(N=Nc2ccnc(C(=[OH+])OC(N)=O)n2)co1 | O | 871.3 |